Computed isomers (isolated molecules, 298.15 K)

**C8H14OS (±0.2 kcal/mol)**

| isomer | relative enthalpy (kcal/mol) |
| --- | --- |
| CCO[C@@H]1CC[C@@H]2SC[C@H]21 | 18.9 |
| CCO[C@@H]1CC[C@H]2SC[C@H]12 | 18.8 |
| CCO[C@@H]1CC[C@@H]2SC[C@@H]21 | 1.1 |
| CCO[C@@H]1CC[C@H]2SC[C@@H]12 | 0.0 |

**C7H10F2O (±0.2 kcal/mol)**

| isomer | relative enthalpy (kcal/mol) |
| --- | --- |
| O[C@@H]1CCC=C[C@@H]1C(F)F | 0.9 |
| O[C@@H]1CCC=C[C@H]1C(F)F | 0.0 |

**C16H20O2 (±0.3 kcal/mol)**

| isomer | relative enthalpy (kcal/mol) |
| --- | --- |
| COc1ccc([C@@H]2CC[C@H](C3CCC3)C2=O)cc1 | 0.1 |
| COc1ccc([C@@H]2CC[C@@H](C3CCC3)C2=O)cc1 | 0.0 |

**C16H20N6O (±0.3 kcal/mol)**

| isomer | relative enthalpy (kcal/mol) |
| --- | --- |
| O=C(Nc1cc2cccnc2nn1)[C@@H]1CC[C@@H]2CNCN[C@H]2C1 | 7.2 |
| O=C(Nc1cc2cccnc2nn1)[C@@H]1CC[C@@H]2CNCN[C@@H]2C1 | 6.7 |
| O=C(Nc1cc2cccnc2nn1)[C@@H]1CC[C@H]2CNCN[C@@H]2C1 | 5.6 |
| O=C(Nc1cc2cccnc2nn1)[C@@H]1CC[C@H]2CNCN[C@H]2C1 | 0.0 |

**C9H10BF3O3 (±0.7 kcal/mol)**

| isomer | relative enthalpy (kcal/mol) |
| --- | --- |
| OB(O)COCc1ccc(C(F)(F)F)cc1 | 11.4 |
| OB(O)[C@@H](O)Cc1ccccc1C(F)(F)F | 1.7 |
| OB(O)[C@@H](O)Cc1ccc(C(F)(F)F)cc1 | 0.0 |

**C14H27N3O2S2 (±0.3 kcal/mol)**

| isomer | relative enthalpy (kcal/mol) |
| --- | --- |
| C[C@@]1(OC[C@@H]2CCCS[C@H]2NN)N[C@@H]2CCOC[C@@H]2CS1 | 8.3 |
| C[C@@]1(OC[C@@H]2CCCS[C@@H]2NN)N[C@H]2CCOC[C@@H]2CS1 | 5.4 |
| C[C@@]1(OC[C@@H]2CCCS[C@@H]2NN)N[C@H]2CCOC[C@H]2CS1 | 3.9 |
| C[C@@]1(OC[C@@H]2CCCS[C@@H]2NN)N[C@@H]2CCOC[C@H]2CS1 | 0.0 |

**C15H16N4O4S (±1 kcal/mol)**

| isomer | relative enthalpy (kcal/mol) |
| --- | --- |
| CC(=O)c1cc(CSc2ncccn2)c(CCO)c([N+](=O)[O-])c1N | 42.5 |
| CCOc1c(N)cc(C(=O)Nc2cnccc2[N+](=O)[O-])cc1SC | 42.3 |
| O=C(O)O/N=C/CCOc1ccc(SCCc2ccccn2)nn1 | 32.6 |
| COc1c(COc2cccc3n[nH]nc23)cc(N)cc1S(C)(=O)=O | 27.7 |
| O=C(Nc1ccc(S)nn1)N[C@@]1(/C(O)=C/c2ccco2)CCOC1 | 18.6 |
| CC(=O)COc1ccncc1S(=O)(=O)Nc1nccc2c1CCN2 | 0.0 |

**C9H17NO2S (±0.2 kcal/mol)**

| isomer | relative enthalpy (kcal/mol) |
| --- | --- |
| CS(=O)(=O)[C@@H]1CC[C@@H]2CCN[C@H]2C1 | 2.9 |
| CS(=O)(=O)[C@@H]1CC[C@@H]2CCN[C@@H]2C1 | 1.6 |
| CS(=O)(=O)[C@@H]1CC[C@H]2CCN[C@@H]2C1 | 1.6 |
| CS(=O)(=O)[C@@H]1CC[C@H]2CCN[C@H]2C1 | 0.0 |